Computed reaction enthalpies from bond strengths (gas phase, 298.15 K, bond dissociation enthalpies in kcal/mol, ±0.6 kcal/mol)

O=C(NCc1ccccc1)OCCl + C -> Cc1ccccc1 + CNC(=O)OCCl: ΔH 5.4 kcal/mol
  broken: C-C in O=C(NCc1ccccc1)OCCl 98.1, C-H in C 104.7
  formed: C-C in Cc1ccccc1 103.0, C-H in CNC(=O)OCCl 94.4